Calculated positions (Å), relaxed molecules. Atoms in no particular order

| atom | x (Å) | y (Å) | z (Å) |
| --- | --- | --- | --- |
| H1 | -1.64 | 1.10 | -0.56 |
| O2 | -0.17 | -0.74 | -3.69 |
| C3 | -0.87 | -0.05 | -2.79 |
| O4 | -2.66 | -2.50 | -1.69 |
| C5 | 1.21 | 1.63 | 2.19 |
| N6 | -2.37 | -0.84 | -0.04 |
| C7 | -1.28 | 0.13 | -0.23 |
| C8 | 0.27 | 1.50 | 1.17 |
| C9 | 0.07 | -0.84 | 1.67 |
| H10 | 0.38 | -0.87 | -5.62 |
| H11 | 1.65 | 2.60 | 2.38 |
| O12 | -1.47 | 0.97 | -3.03 |
| H13 | 1.28 | -1.57 | 3.27 |
| C14 | 1.59 | 0.53 | 2.96 |
| C15 | -2.11 | -1.58 | -1.16 |
| H16 | -1.25 | -0.19 | -5.38 |
| H17 | -3.19 | -0.82 | 0.54 |
| H18 | -0.38 | -1.81 | 1.47 |
| H19 | 0.08 | -1.29 | -1.31 |
| H20 | -0.02 | 2.36 | 0.58 |
| H21 | 2.06 | 0.80 | 5.03 |
| C22 | 1.00 | -0.70 | 2.68 |
| H23 | 3.22 | -0.20 | 4.16 |
| C24 | -0.31 | 0.26 | 0.90 |
| H25 | 0.18 | 0.81 | -5.03 |
| C26 | -0.84 | -0.73 | -1.45 |
| H27 | 3.21 | 1.55 | 3.93 |
| C28 | -0.22 | -0.20 | -5.02 |
| C29 | 2.58 | 0.68 | 4.08 |

Bonds of each atom but hydrogen, with their lengths:
O2: C3 1.33, C28 1.44
C3: O2 1.33, O12 1.21, C26 1.50
O4: C15 1.20
C5: C8 1.39, H11 1.08, C14 1.40
N6: C7 1.47, C15 1.37, H17 1.00
C7: H1 1.09, N6 1.47, C24 1.49, C26 1.56
C8: C5 1.39, H20 1.08, C24 1.40
C9: H18 1.09, C22 1.38, C24 1.40
O12: C3 1.21
C14: C5 1.40, C22 1.39, C29 1.50
C15: O4 1.20, N6 1.37, C26 1.56
C22: C9 1.38, H13 1.09, C14 1.39
C24: C7 1.49, C8 1.40, C9 1.40
C26: C3 1.50, C7 1.56, C15 1.56, H19 1.09
C28: O2 1.44, H10 1.08, H16 1.09, H25 1.09
C29: C14 1.50, H21 1.09, H23 1.09, H27 1.08

Double bonds: C3=O12, O4=C15
Aromatic bonds: C5:C8, C5:C14, C8:C24, C9:C22, C9:C24, C14:C22

SMILES: COC(=O)[C@@H]1C(=O)N[C@H]1c1ccc(C)cc1

Atoms in the order of the SMILES: C28, O2, C3, O12, C26, C15, O4, N6, C7, C24, C9, C22, C14, C29, C5, C8

---

| atom | x (Å) | y (Å) | z (Å) |
| --- | --- | --- | --- |
| C1 | -1.96 | 0.70 | -1.72 |
| C2 | 0.23 | -1.41 | 0.71 |
| H3 | 3.14 | -0.27 | 2.25 |
| H4 | 0.46 | -0.46 | -1.27 |
| H5 | 1.57 | 0.58 | 2.00 |
| O6 | 2.53 | -1.98 | 0.48 |
| C7 | 1.70 | -1.33 | 1.08 |
| C8 | 2.06 | -0.38 | 2.18 |
| H9 | 0.03 | -2.40 | 0.30 |
| H10 | -0.40 | -1.23 | 1.58 |
| H11 | -2.13 | 0.00 | 0.33 |
| H12 | -2.70 | 0.02 | -2.13 |
| N13 | -0.26 | 1.01 | 0.17 |
| C14 | -0.07 | -0.36 | -0.33 |
| H15 | -2.06 | 1.98 | -3.38 |
| H16 | 1.67 | -0.76 | 3.13 |
| H17 | 0.12 | 1.67 | -0.50 |
| C18 | -1.40 | 0.31 | -0.41 |
| C19 | -1.62 | 1.78 | -2.42 |
| H20 | -0.91 | 2.50 | -2.05 |

Bonds of each atom but hydrogen, with their lengths:
C1: H12 1.09, C18 1.48, C19 1.33
C2: C7 1.52, H9 1.09, H10 1.09, C14 1.51
O6: C7 1.21
C7: C2 1.52, O6 1.21, C8 1.50
C8: H3 1.09, H5 1.09, C7 1.50, H16 1.09
N13: C14 1.47, H17 1.01, C18 1.46
C14: C2 1.51, H4 1.08, N13 1.47, C18 1.49
C18: C1 1.48, H11 1.08, N13 1.46, C14 1.49
C19: C1 1.33, H15 1.07, H20 1.08

Double bonds: C1=C19, O6=C7

SMILES: C=C[C@@H]1N[C@H]1CC(C)=O

Atoms in the order of the SMILES: C19, C1, C18, N13, C14, C2, C7, C8, O6

---

| atom | x (Å) | y (Å) | z (Å) |
| --- | --- | --- | --- |
| C1 | -2.48 | 2.19 | 1.61 |
| N2 | -0.02 | -0.66 | -0.71 |
| H3 | -1.73 | 3.47 | 3.24 |
| H4 | 1.73 | -3.57 | -3.31 |
| C5 | 0.85 | -2.33 | -2.24 |
| C6 | 1.74 | -0.02 | 0.48 |
| O7 | -0.22 | -2.53 | -2.77 |
| C8 | -1.90 | 1.23 | 0.75 |
| C9 | 0.37 | 0.17 | 0.29 |
| C10 | 1.05 | -1.38 | -1.17 |
| H11 | -3.52 | 2.47 | 1.60 |
| C12 | -1.57 | 2.73 | 2.48 |
| S13 | -0.01 | 2.07 | 2.25 |
| H14 | 2.34 | 0.50 | 1.21 |
| H15 | -2.45 | 0.70 | -0.01 |
| H16 | -0.94 | -0.77 | -1.09 |
| C17 | 2.16 | -0.99 | -0.44 |
| O18 | 1.98 | -2.97 | -2.60 |
| H19 | 3.16 | -1.38 | -0.56 |
| C20 | -0.55 | 1.06 | 0.97 |

Bonds of each atom but hydrogen, with their lengths:
C1: C8 1.41, H11 1.08, C12 1.37
N2: C9 1.36, C10 1.37, H16 1.00
C5: O7 1.21, C10 1.44, O18 1.35
C6: C9 1.40, H14 1.08, C17 1.40
O7: C5 1.21
C8: C1 1.41, H15 1.08, C20 1.38
C9: N2 1.36, C6 1.40, C20 1.45
C10: N2 1.37, C5 1.44, C17 1.38
C12: C1 1.37, H3 1.07, S13 1.71
S13: C12 1.71, C20 1.72
C17: C6 1.40, C10 1.38, H19 1.08
O18: H4 0.96, C5 1.35
C20: C8 1.38, C9 1.45, S13 1.72

Double bond: C5=O7
Aromatic bonds: C1:C8, C1:C12, N2:C9, N2:C10, C6:C9, C6:C17, C8:C20, C10:C17, C12:S13, S13:C20

SMILES: O=C(O)c1ccc(-c2cccs2)[nH]1

Atoms in the order of the SMILES: O7, C5, O18, C10, C17, C6, C9, C20, C8, C1, C12, S13, N2

---

| atom | x (Å) | y (Å) | z (Å) |
| --- | --- | --- | --- |
| C1 | 0.06 | 1.61 | -1.07 |
| C2 | 1.28 | -0.72 | 1.45 |
| H3 | -0.65 | -1.11 | -3.14 |
| C4 | -1.07 | -0.76 | 1.66 |
| C5 | 2.47 | -1.53 | 1.06 |
| H6 | 0.78 | 1.67 | -0.26 |
| C7 | -1.52 | 1.36 | 0.63 |
| O8 | 1.29 | 0.44 | 1.80 |
| O9 | -1.26 | 1.88 | -0.63 |
| H10 | 2.46 | -2.48 | 1.59 |
| C11 | 0.21 | 0.26 | -1.76 |
| H12 | -1.77 | -1.55 | 1.90 |
| H13 | -0.76 | 1.66 | 1.36 |
| O14 | -1.55 | -0.06 | 0.56 |
| H15 | -1.31 | 0.54 | -3.23 |
| O16 | 0.14 | -1.44 | 1.35 |
| H17 | -1.77 | -0.50 | -1.90 |
| H18 | -2.51 | 1.73 | 0.90 |
| O19 | 1.26 | -0.34 | -1.68 |
| H20 | 0.30 | 2.37 | -1.82 |
| H21 | 2.42 | -1.72 | 0.00 |
| C22 | -0.95 | -0.24 | -2.57 |
| H23 | 3.37 | -0.97 | 1.29 |
| H24 | -0.91 | -0.10 | 2.51 |

Bonds of each atom but hydrogen, with their lengths:
C1: H6 1.09, O9 1.42, C11 1.52, H20 1.09
C2: C5 1.49, O8 1.21, O16 1.35
C4: H12 1.08, O14 1.39, O16 1.42, H24 1.09
C5: C2 1.49, H10 1.09, H21 1.08, H23 1.08
C7: O9 1.39, H13 1.10, O14 1.42, H18 1.09
O8: C2 1.21
O9: C1 1.42, C7 1.39
C11: C1 1.52, O19 1.21, C22 1.50
O14: C4 1.39, C7 1.42
O16: C2 1.35, C4 1.42
O19: C11 1.21
C22: H3 1.08, C11 1.50, H15 1.08, H17 1.09

Double bonds: C2=O8, C11=O19

SMILES: CC(=O)COCOCOC(C)=O

Atoms in the order of the SMILES: C22, C11, O19, C1, O9, C7, O14, C4, O16, C2, C5, O8

---

| atom | x (Å) | y (Å) | z (Å) |
| --- | --- | --- | --- |
| C1 | -4.11 | 0.99 | -0.57 |
| O2 | 2.14 | -0.17 | -0.31 |
| H3 | -4.38 | 2.04 | -0.49 |
| H4 | 1.80 | 0.67 | -2.71 |
| C5 | -2.78 | 0.71 | 0.08 |
| H6 | 0.98 | -0.70 | 2.74 |
| C7 | -0.26 | 0.17 | 1.23 |
| H8 | 2.94 | -0.47 | -3.46 |
| H9 | 1.63 | 0.78 | 2.04 |
| C10 | -1.74 | 1.64 | -0.01 |
| H11 | -4.09 | 0.73 | -1.63 |
| H12 | 3.85 | -2.32 | 0.76 |
| H13 | 1.42 | -1.89 | 0.57 |
| C14 | 1.09 | -0.14 | 1.81 |
| C15 | 2.70 | 0.10 | -2.57 |
| C16 | -2.54 | -0.48 | 0.75 |
| H17 | -1.14 | -1.68 | 1.85 |
| C18 | 1.93 | -0.97 | 0.86 |
| O19 | 2.72 | -2.03 | -1.43 |
| C20 | -0.50 | 1.37 | 0.56 |
| S21 | 3.49 | -1.41 | 1.67 |
| H22 | -3.34 | -1.21 | 0.84 |
| H23 | 3.51 | 0.79 | -2.35 |
| C24 | -1.30 | -0.75 | 1.32 |
| H25 | 0.29 | 2.10 | 0.47 |
| H26 | -1.91 | 2.58 | -0.52 |
| H27 | -4.90 | 0.40 | -0.10 |
| C28 | 2.53 | -0.84 | -1.41 |

Bonds of each atom but hydrogen, with their lengths:
C1: H3 1.09, C5 1.51, H11 1.09, H27 1.09
O2: C18 1.43, C28 1.35
C5: C1 1.51, C10 1.40, C16 1.39
C7: C14 1.50, C20 1.40, C24 1.39
C10: C5 1.40, C20 1.39, H26 1.08
C14: H6 1.09, C7 1.50, H9 1.09, C18 1.52
C15: H4 1.07, H8 1.08, H23 1.09, C28 1.50
C16: C5 1.39, H22 1.09, C24 1.39
C18: O2 1.43, H13 1.09, C14 1.52, S21 1.81
O19: C28 1.21
C20: C7 1.40, C10 1.39, H25 1.08
S21: H12 1.34, C18 1.81
C24: C7 1.39, C16 1.39, H17 1.08
C28: O2 1.35, C15 1.50, O19 1.21

Double bond: O19=C28
Aromatic bonds: C5:C10, C5:C16, C7:C20, C7:C24, C10:C20, C16:C24

SMILES: CC(=O)O[C@@H](S)Cc1ccc(C)cc1

Atoms in the order of the SMILES: C15, C28, O19, O2, C18, S21, C14, C7, C24, C16, C5, C1, C10, C20

---

| atom | x (Å) | y (Å) | z (Å) |
| --- | --- | --- | --- |
| N1 | -0.67 | 1.39 | -0.96 |
| H2 | 1.61 | -1.57 | -2.11 |
| H3 | -0.22 | 3.35 | -0.44 |
| C4 | 1.67 | -1.81 | -1.05 |
| H5 | -1.10 | -0.59 | -1.25 |
| H6 | 3.82 | -1.48 | -0.94 |
| H7 | -1.28 | 2.69 | -2.48 |
| H8 | 3.39 | -3.08 | -0.30 |
| C9 | 3.06 | -2.05 | -0.42 |
| H10 | -2.30 | -0.84 | 2.54 |
| C11 | -0.29 | -0.51 | 1.78 |
| C12 | -1.73 | -0.11 | 1.96 |
| H13 | 0.98 | -2.63 | -0.82 |
| H14 | 0.12 | 2.16 | 0.81 |
| C15 | -0.99 | 0.08 | -0.39 |
| H16 | -1.55 | 2.68 | 0.51 |
| C17 | -0.58 | 2.45 | 0.03 |
| C18 | 0.12 | -0.40 | 0.51 |
| H19 | 1.85 | 0.27 | -0.49 |
| C20 | -1.61 | 1.76 | -2.01 |
| H21 | -1.63 | 0.98 | -2.77 |
| H22 | 3.26 | -0.65 | 1.36 |
| H23 | -2.92 | 0.84 | 0.36 |
| C24 | -2.25 | -0.01 | 0.51 |
| C25 | 2.56 | -1.30 | 0.84 |
| H26 | -2.63 | 1.92 | -1.64 |
| H27 | -1.81 | 0.84 | 2.49 |
| H28 | 0.34 | -0.81 | 2.60 |
| H29 | -2.81 | -0.91 | 0.26 |
| C30 | 1.47 | -0.65 | -0.04 |
| H31 | 2.12 | -2.00 | 1.55 |

Bonds of each atom but hydrogen, with their lengths:
N1: C15 1.46, C17 1.45, C20 1.46
C4: H2 1.09, C9 1.54, H13 1.10, C30 1.55
C9: C4 1.54, H6 1.08, H8 1.09, C25 1.55
C11: C12 1.51, C18 1.34, H28 1.08
C12: H10 1.09, C11 1.51, C24 1.54, H27 1.09
C15: N1 1.46, H5 1.10, C18 1.51, C24 1.55
C17: N1 1.45, H3 1.08, H14 1.09, H16 1.11
C18: C11 1.34, C15 1.51, C30 1.48
C20: N1 1.46, H7 1.09, H21 1.09, H26 1.10
C24: C12 1.54, C15 1.55, H23 1.09, H29 1.09
C25: C9 1.55, H22 1.09, C30 1.54, H31 1.09
C30: C4 1.55, C18 1.48, H19 1.09, C25 1.54

Double bond: C11=C18

SMILES: CN(C)[C@@H]1CCC=C1C1CCC1

Atoms in the order of the SMILES: C20, N1, C17, C15, C24, C12, C11, C18, C30, C25, C9, C4

---

| atom | x (Å) | y (Å) | z (Å) |
| --- | --- | --- | --- |
| H1 | -0.25 | -3.12 | -2.47 |
| C2 | 0.00 | 1.97 | 0.16 |
| C3 | -0.37 | -1.75 | -0.87 |
| F4 | 0.48 | 1.61 | 2.42 |
| O5 | 1.32 | 2.40 | -0.11 |
| C6 | 0.77 | -0.28 | 1.04 |
| H7 | 0.82 | -0.85 | 1.97 |
| H8 | 1.78 | 0.00 | 0.76 |
| C9 | 0.16 | -1.10 | -0.01 |
| C10 | -1.00 | -2.55 | -1.92 |
| H11 | -0.64 | 2.82 | 0.40 |
| H12 | -1.72 | -3.24 | -1.50 |
| H13 | -0.37 | 1.50 | -0.75 |
| C14 | -0.05 | 0.97 | 1.29 |
| H15 | 1.65 | 2.81 | 0.69 |
| H16 | -1.52 | -1.91 | -2.63 |
| H17 | -1.08 | 0.72 | 1.52 |

Bonds of each atom but hydrogen, with their lengths:
C2: O5 1.41, H11 1.09, H13 1.09, C14 1.51
C3: C9 1.20, C10 1.46
F4: C14 1.40
O5: C2 1.41, H15 0.96
C6: H7 1.09, H8 1.08, C9 1.47, C14 1.52
C9: C3 1.20, C6 1.47
C10: H1 1.09, C3 1.46, H12 1.08, H16 1.09
C14: C2 1.51, F4 1.40, C6 1.52, H17 1.08

Triple bond: C3#C9

SMILES: CC#CC[C@@H](F)CO

Atoms in the order of the SMILES: C10, C3, C9, C6, C14, F4, C2, O5

---

| atom | x (Å) | y (Å) | z (Å) |
| --- | --- | --- | --- |
| N1 | 0.89 | 1.49 | 0.48 |
| C2 | -0.11 | -0.19 | 1.31 |
| H3 | -1.76 | -0.62 | 3.48 |
| H4 | -1.46 | -2.45 | 1.95 |
| H5 | -0.84 | 0.33 | -2.80 |
| Si6 | -0.78 | -1.32 | 2.62 |
| H7 | 0.53 | 0.89 | -3.79 |
| N8 | 0.54 | 0.92 | 1.65 |
| H9 | 0.69 | -0.58 | -2.80 |
| H10 | 1.40 | 2.36 | 0.46 |
| C11 | -0.19 | -0.32 | -0.10 |
| H12 | 0.30 | -1.85 | 3.47 |
| C13 | 0.25 | 0.42 | -2.86 |
| H14 | -0.66 | -1.11 | -0.67 |
| O15 | 0.74 | 1.25 | -1.81 |
| C16 | 0.46 | 0.78 | -0.59 |

Bonds of each atom but hydrogen, with their lengths:
N1: N8 1.35, H10 1.01, C16 1.35
C2: Si6 1.86, N8 1.33, C11 1.42
Si6: C2 1.86, H3 1.48, H4 1.48, H12 1.47
N8: N1 1.35, C2 1.33
C11: C2 1.42, H14 1.08, C16 1.37
C13: H5 1.10, H7 1.08, H9 1.09, O15 1.43
O15: C13 1.43, C16 1.34
C16: N1 1.35, C11 1.37, O15 1.34

Aromatic bonds: N1:N8, N1:C16, C2:N8, C2:C11, C11:C16

SMILES: COc1cc([SiH3])n[nH]1

Atoms in the order of the SMILES: C13, O15, C16, C11, C2, Si6, N8, N1